**Bond dissociation enthalpies (calculated, gas phase, 298.15 K, from a machine-learned potential, ±0.5 kcal/mol)**

**CC(=O)Nc1cocc1C(F)(F)F**

{"bond": "C-H", "radicals_formed": "CC(=O)Nc1[c]occ1C(F)(F)F + [H] (hydrogen atom)", "bond_dissociation_enthalpy_kcal_per_mol": 121.9}
{"bond": "C-H", "radicals_formed": "CC(=O)Nc1co[c]c1C(F)(F)F + [H] (hydrogen atom)", "bond_dissociation_enthalpy_kcal_per_mol": 120.6}
{"bond": "C-F", "radicals_formed": "CC(=O)Nc1cocc1[C](F)F + [F] (fluorine atom)", "bond_dissociation_enthalpy_kcal_per_mol": 119.5}
{"bond": "C-C", "radicals_formed": "CC(=O)Nc1[c]coc1 + F[C](F)F", "bond_dissociation_enthalpy_kcal_per_mol": 116.6}
{"bond": "C-N", "radicals_formed": "CC([NH])=O + FC(F)(F)c1[c]coc1", "bond_dissociation_enthalpy_kcal_per_mol": 116.2}
{"bond": "C-H", "radicals_formed": "[CH2]C(=O)Nc1cocc1C(F)(F)F + [H] (hydrogen atom)", "bond_dissociation_enthalpy_kcal_per_mol": 97.9}
{"bond": "N-H", "radicals_formed": "CC(=O)[N]c1cocc1C(F)(F)F + [H] (hydrogen atom)", "bond_dissociation_enthalpy_kcal_per_mol": 95.4}
{"bond": "C-C", "radicals_formed": "[CH3] (methyl radical) + O=[C]Nc1cocc1C(F)(F)F", "bond_dissociation_enthalpy_kcal_per_mol": 90.2}
{"bond": "C-N", "radicals_formed": "C[C]=O (acetyl radical) + [NH]c1cocc1C(F)(F)F", "bond_dissociation_enthalpy_kcal_per_mol": 82.6}

**CC(=O)Nc1cocc1C(N)=O**

{"bond": "C-H", "radicals_formed": "CC(=O)Nc1[c]occ1C(N)=O + [H] (hydrogen atom)", "bond_dissociation_enthalpy_kcal_per_mol": 122.2}
{"bond": "C-N", "radicals_formed": "CC([NH])=O + NC(=O)c1[c]coc1", "bond_dissociation_enthalpy_kcal_per_mol": 120.4}
{"bond": "C-H", "radicals_formed": "CC(=O)Nc1co[c]c1C(N)=O + [H] (hydrogen atom)", "bond_dissociation_enthalpy_kcal_per_mol": 118.4}
{"bond": "C-C", "radicals_formed": "CC(=O)Nc1[c]coc1 + N[C]=O", "bond_dissociation_enthalpy_kcal_per_mol": 113.4}
{"bond": "N-H", "radicals_formed": "CC(=O)Nc1cocc1C([NH])=O + [H] (hydrogen atom)", "bond_dissociation_enthalpy_kcal_per_mol": 111.4}
{"bond": "C-N", "radicals_formed": "CC(=O)Nc1cocc1[C]=O + [NH2] (amino radical)", "bond_dissociation_enthalpy_kcal_per_mol": 100.0}
{"bond": "C-H", "radicals_formed": "[CH2]C(=O)Nc1cocc1C(N)=O + [H] (hydrogen atom)", "bond_dissociation_enthalpy_kcal_per_mol": 97.8}
{"bond": "N-H", "radicals_formed": "CC(=O)[N]c1cocc1C(N)=O + [H] (hydrogen atom)", "bond_dissociation_enthalpy_kcal_per_mol": 95.3}
{"bond": "C-C", "radicals_formed": "[CH3] (methyl radical) + NC(=O)c1cocc1N[C]=O", "bond_dissociation_enthalpy_kcal_per_mol": 90.3}
{"bond": "C-N", "radicals_formed": "C[C]=O (acetyl radical) + [NH]c1cocc1C(N)=O", "bond_dissociation_enthalpy_kcal_per_mol": 83.2}

**CC(=O)Nc1cocc1C1CC1**

{"bond": "C-H", "radicals_formed": "CC(=O)Nc1[c]occ1C1CC1 + [H] (hydrogen atom)", "bond_dissociation_enthalpy_kcal_per_mol": 121.6}
{"bond": "C-C", "radicals_formed": "CC(=O)Nc1[c]coc1 + [CH]1CC1", "bond_dissociation_enthalpy_kcal_per_mol": 120.6}
{"bond": "C-H", "radicals_formed": "CC(=O)Nc1co[c]c1C1CC1 + [H] (hydrogen atom)", "bond_dissociation_enthalpy_kcal_per_mol": 119.7}
{"bond": "C-N", "radicals_formed": "CC([NH])=O + [c]1cocc1C1CC1", "bond_dissociation_enthalpy_kcal_per_mol": 116.3}
{"bond": "C-H", "radicals_formed": "CC(=O)Nc1cocc1C1[CH]C1 + [H] (hydrogen atom)", "bond_dissociation_enthalpy_kcal_per_mol": 109.2}
{"bond": "C-H", "radicals_formed": "CC(=O)Nc1cocc1[C]1CC1 + [H] (hydrogen atom)", "bond_dissociation_enthalpy_kcal_per_mol": 98.2}
{"bond": "C-H", "radicals_formed": "[CH2]C(=O)Nc1cocc1C1CC1 + [H] (hydrogen atom)", "bond_dissociation_enthalpy_kcal_per_mol": 97.7}
{"bond": "N-H", "radicals_formed": "CC(=O)[N]c1cocc1C1CC1 + [H] (hydrogen atom)", "bond_dissociation_enthalpy_kcal_per_mol": 93.5}
{"bond": "C-C", "radicals_formed": "[CH3] (methyl radical) + O=[C]Nc1cocc1C1CC1", "bond_dissociation_enthalpy_kcal_per_mol": 89.4}
{"bond": "C-N", "radicals_formed": "C[C]=O (acetyl radical) + [NH]c1cocc1C1CC1", "bond_dissociation_enthalpy_kcal_per_mol": 82.2}

**CC(=O)Nc1cocc1C=O**

{"bond": "C-H", "radicals_formed": "CC(=O)Nc1[c]occ1C=O + [H] (hydrogen atom)", "bond_dissociation_enthalpy_kcal_per_mol": 122.3}
{"bond": "C-N", "radicals_formed": "CC([NH])=O + O=Cc1[c]coc1", "bond_dissociation_enthalpy_kcal_per_mol": 122.0}
{"bond": "C-H", "radicals_formed": "CC(=O)Nc1co[c]c1C=O + [H] (hydrogen atom)", "bond_dissociation_enthalpy_kcal_per_mol": 119.4}
{"bond": "C-C", "radicals_formed": "CC(=O)Nc1[c]coc1 + [CH]=O (formyl radical)", "bond_dissociation_enthalpy_kcal_per_mol": 110.9}
{"bond": "N-H", "radicals_formed": "CC(=O)[N]c1cocc1C=O + [H] (hydrogen atom)", "bond_dissociation_enthalpy_kcal_per_mol": 100.5}
{"bond": "C-H", "radicals_formed": "[CH2]C(=O)Nc1cocc1C=O + [H] (hydrogen atom)", "bond_dissociation_enthalpy_kcal_per_mol": 97.8}
{"bond": "C-H", "radicals_formed": "CC(=O)Nc1cocc1[C]=O + [H] (hydrogen atom)", "bond_dissociation_enthalpy_kcal_per_mol": 92.0}
{"bond": "C-C", "radicals_formed": "[CH3] (methyl radical) + O=[C]Nc1cocc1C=O", "bond_dissociation_enthalpy_kcal_per_mol": 90.6}
{"bond": "C-N", "radicals_formed": "C[C]=O (acetyl radical) + [NH]c1cocc1C=O", "bond_dissociation_enthalpy_kcal_per_mol": 86.9}

**CC(=O)Nc1cocc1CO**

{"bond": "C-H", "radicals_formed": "CC(=O)Nc1[c]occ1CO + [H] (hydrogen atom)", "bond_dissociation_enthalpy_kcal_per_mol": 121.6}
{"bond": "C-H", "radicals_formed": "CC(=O)Nc1co[c]c1CO + [H] (hydrogen atom)", "bond_dissociation_enthalpy_kcal_per_mol": 119.6}
{"bond": "C-N", "radicals_formed": "CC([NH])=O + OCc1[c]coc1", "bond_dissociation_enthalpy_kcal_per_mol": 118.7}
{"bond": "C-C", "radicals_formed": "CC(=O)Nc1[c]coc1 + [CH2]O", "bond_dissociation_enthalpy_kcal_per_mol": 109.3}
{"bond": "O-H", "radicals_formed": "CC(=O)Nc1cocc1C[O] + [H] (hydrogen atom)", "bond_dissociation_enthalpy_kcal_per_mol": 106.7}
{"bond": "C-H", "radicals_formed": "[CH2]C(=O)Nc1cocc1CO + [H] (hydrogen atom)", "bond_dissociation_enthalpy_kcal_per_mol": 97.7}
{"bond": "N-H", "radicals_formed": "CC(=O)[N]c1cocc1CO + [H] (hydrogen atom)", "bond_dissociation_enthalpy_kcal_per_mol": 94.1}
{"bond": "C-C", "radicals_formed": "[CH3] (methyl radical) + O=[C]Nc1cocc1CO", "bond_dissociation_enthalpy_kcal_per_mol": 89.6}
{"bond": "C-H", "radicals_formed": "CC(=O)Nc1cocc1[CH]O + [H] (hydrogen atom)", "bond_dissociation_enthalpy_kcal_per_mol": 86.7}
{"bond": "C-N", "radicals_formed": "C[C]=O (acetyl radical) + [NH]c1cocc1CO", "bond_dissociation_enthalpy_kcal_per_mol": 84.4}
{"bond": "C-O", "radicals_formed": "[CH2]c1cocc1NC(C)=O + [OH] (hydroxyl radical)", "bond_dissociation_enthalpy_kcal_per_mol": 84.4}

**CC(=O)Nc1cocc1F**

{"bond": "C-F", "radicals_formed": "CC(=O)Nc1[c]coc1 + [F] (fluorine atom)", "bond_dissociation_enthalpy_kcal_per_mol": 127.2}
{"bond": "C-H", "radicals_formed": "CC(=O)Nc1[c]occ1F + [H] (hydrogen atom)", "bond_dissociation_enthalpy_kcal_per_mol": 121.7}
{"bond": "C-H", "radicals_formed": "CC(=O)Nc1co[c]c1F + [H] (hydrogen atom)", "bond_dissociation_enthalpy_kcal_per_mol": 121.7}
{"bond": "C-N", "radicals_formed": "CC([NH])=O + Fc1[c]coc1", "bond_dissociation_enthalpy_kcal_per_mol": 116.9}
{"bond": "C-H", "radicals_formed": "[CH2]C(=O)Nc1cocc1F + [H] (hydrogen atom)", "bond_dissociation_enthalpy_kcal_per_mol": 97.9}
{"bond": "N-H", "radicals_formed": "CC(=O)[N]c1cocc1F + [H] (hydrogen atom)", "bond_dissociation_enthalpy_kcal_per_mol": 95.9}
{"bond": "C-C", "radicals_formed": "[CH3] (methyl radical) + O=[C]Nc1cocc1F", "bond_dissociation_enthalpy_kcal_per_mol": 90.1}
{"bond": "C-N", "radicals_formed": "C[C]=O (acetyl radical) + [NH]c1cocc1F", "bond_dissociation_enthalpy_kcal_per_mol": 82.8}